Relaxed molecules: calculated positions (Å); atoms in the order of the SMILES, hydrogens last

atom x y z
C1 -2.400 0.430 0.253
C2 -1.155 -0.278 0.767
C3 -1.326 -1.797 0.674
C4 0.089 0.161 0.057
C5 0.205 0.927 -1.036
C6 1.637 1.200 -1.400
C7 2.395 0.150 -0.578
C8 1.452 -0.187 0.572
Br9 1.839 0.943 2.159
H10 -2.307 1.511 0.346
H11 -2.577 0.191 -0.797
H12 -3.277 0.112 0.816
H13 -1.023 -0.020 1.824
H14 -1.481 -2.095 -0.363
H15 -0.453 -2.327 1.052
H16 -2.189 -2.119 1.255
H17 -0.629 1.356 -1.573
H18 1.831 1.108 -2.468
H19 1.913 2.216 -1.106
H20 3.377 0.470 -0.241
H21 2.514 -0.756 -1.176
H22 1.563 -1.193 0.963

Bonds of each atom but hydrogen, with their lengths:
C1: C2 1.522, H10 1.089, H11 1.091, H12 1.090
C2: C1 1.522, C3 1.531, C4 1.498, H13 1.096
C3: C2 1.531, H14 1.090, H15 1.089, H16 1.089
C4: C2 1.498, C5 1.340, C8 1.498
C5: C4 1.340, C6 1.503, H17 1.081
C6: C5 1.503, C7 1.534, H18 1.089, H19 1.093
C7: C6 1.534, C8 1.525, H20 1.086, H21 1.092
C8: C4 1.498, C7 1.525, Br9 1.986, H22 1.085
Br9: C8 1.986

Double bond: C4=C5

SMILES: CC(C)C1=CCC[C@H]1Br


atom x y z
O1 0.573 0.149 0.961
C2 0.108 -0.194 -0.262
F3 0.287 0.813 -1.156
Cl4 -1.638 -0.562 -0.242
H5 0.035 0.867 1.308
H6 0.636 -1.073 -0.608

Bonds of each atom but hydrogen, with their lengths:
O1: C2 1.353, H5 0.962
C2: O1 1.353, F3 1.358, Cl4 1.784, H6 1.082
F3: C2 1.358
Cl4: C2 1.784

C2 [C@H]: H6, F3, Cl4 anticlockwise seen from O1

SMILES: O[C@H](F)Cl